# Enthalpies of isomers (computed, isolated molecules, 298.15 K)

## C10H20O (±0.9 kJ/mol)

isomer,ΔH relative to the lowest isomer listed (kJ/mol)
CC(C)(C)[C@@H]1CCC[C@H]1CO,0
CC(C)(C)[C@@H]1CCC[C@@H]1CO,19

## C8H12O2S (±0.9 kJ/mol)

isomer,ΔH relative to the lowest isomer listed (kJ/mol)
C#CC[C@@H](CC=O)C[S@](C)=O,0
C#CC[C@@H](CC=O)C[S@@](C)=O,0

## C11H19NO3 (±1 kJ/mol)

isomer,ΔH relative to the lowest isomer listed (kJ/mol)
O=C(N[C@@H]1CCCO1)[C@H]1CCCOCC1,0
O=C(N[C@@H]1CCCO1)[C@@H]1CCCOCC1,2

## C6H7NO2 (±0.8 kJ/mol)

isomer,ΔH relative to the lowest isomer listed (kJ/mol)
N#CC[C@@H](C=O)[C@H]1CO1,0
N#CC[C@@H](C=O)[C@@H]1CO1,5

## C8H5F3OS (±2 kJ/mol)

isomer,ΔH relative to the lowest isomer listed (kJ/mol)
CC#Cc1ccc(OC(F)(F)F)s1,0
C#CCc1ccc(OC(F)(F)F)s1,26
FC(F)(F)OC1=C[C@@H]1c1cccs1,88

## C7H6N2O (±1.9 kJ/mol)

isomer,ΔH relative to the lowest isomer listed (kJ/mol)
C=Cc1cnc(C=O)nc1,0
C#Cc1cnc(OC)nc1,84
C#Cc1ncc(CO)cn1,111
C#Cc1ncc(OC)cn1,140

## C7H14N2O2 (±0.9 kJ/mol)

isomer,ΔH relative to the lowest isomer listed (kJ/mol)
NC[C@@H]1CCC[C@H](/C=N\O)O1,0
NC[C@@H]1CCC[C@H](/C=N/O)O1,1
NC[C@@H]1CCC[C@@H](/C=N/O)O1,5
NC[C@@H]1CCC[C@@H](/C=N\O)O1,10

## C11H25F3N5O2PS (±1.4 kJ/mol)

isomer,ΔH relative to the lowest isomer listed (kJ/mol)
CC[P@@]([C@@H](N(C)C)C(F)(F)F)[C@]1(NN)CNC[C@H](S(N)(=O)=O)C1,0
CC[P@@]([C@@H](N(C)C)C(F)(F)F)[C@@]1(NN)CNC[C@@H](S(N)(=O)=O)C1,11
CC[P@@]([C@@H](N(C)C)C(F)(F)F)[C@]1(NN)CNC[C@@H](S(N)(=O)=O)C1,17
CC[P@@]([C@H](N(C)C)C(F)(F)F)[C@@]1(NN)CNC[C@@H](S(N)(=O)=O)C1,21